Calculated bonds broken and formed (gas phase, 298.15 K, bond dissociation enthalpies in kJ/mol, from a machine-learned potential, ±2 kJ/mol)

CC(CN(C)C)CC(F)(F)F + ClCl → Cl + CN(C)CC(CCl)CC(F)(F)F: ΔH -118 kJ/mol
  broken: H-C in CC(CN(C)C)CC(F)(F)F 427, Cl-Cl in ClCl 242
  formed: H-Cl in Cl 431, C-Cl in CN(C)CC(CCl)CC(F)(F)F 356